Calculated conformers (isolated molecules, atoms numbered as in the SMILES, hydrogens last, from a machine-learned potential, ±0.4 kJ/mol)

C(=C/[C@H]1CC[C@@H](OCc2ccccc2)S1)/Cc1cc[nH]c1

conformer: shape | energy above the lowest (kJ/mol)
- 1: C1-C2-C3-C4 3°; C5-C6-O7-C8 -179°; C6-O7-C8-C9 -174°; O7-C8-C9-C10 -42°; C2-C1-C16-C17 -92° | 0.0
- 2: C1-C2-C3-C4 127°; C5-C6-O7-C8 179°; C6-O7-C8-C9 61°; O7-C8-C9-C10 -117°; C2-C1-C16-C17 -108° | 0.5
- 3: C1-C2-C3-C4 128°; C5-C6-O7-C8 -177°; C6-O7-C8-C9 175°; O7-C8-C9-C10 -22°; C2-C1-C16-C17 87° | 2.7
- 4: C1-C2-C3-C4 -57°; C5-C6-O7-C8 -177°; C6-O7-C8-C9 -173°; O7-C8-C9-C10 121°; C2-C1-C16-C17 106° | 3.9

C(=C\[C@H]1CC[C@@H](OCc2ccccc2)S1)/Cc1cc[nH]c1

- 1: C1-C2-C3-C4 124°; C5-C6-O7-C8 -177°; C6-O7-C8-C9 177°; O7-C8-C9-C10 135°; C2-C1-C16-C17 121° | 0.0
- 2: C1-C2-C3-C4 1°; C5-C6-O7-C8 -180°; C6-O7-C8-C9 -178°; O7-C8-C9-C10 -2°; C2-C1-C16-C17 108° | 0.1
- 3: C1-C2-C3-C4 -119°; C5-C6-O7-C8 171°; C6-O7-C8-C9 -104°; O7-C8-C9-C10 145°; C2-C1-C16-C17 -12° | 3.0
- 4: C1-C2-C3-C4 5°; C5-C6-O7-C8 -176°; C6-O7-C8-C9 -175°; O7-C8-C9-C10 -94°; C2-C1-C16-C17 -5° | 5.5
- 5: C1-C2-C3-C4 -130°; C5-C6-O7-C8 60°; C6-O7-C8-C9 171°; O7-C8-C9-C10 17°; C2-C1-C16-C17 -116° | 7.8

NC[C@H]1C=CCC[C@H]1c1ccccc1

- 1: H15-N1-C2-C3 61°; N1-C2-C3-C4 -62°; C7-C8-C9-C10 36° | 0.0
- 2: H15-N1-C2-C3 75°; N1-C2-C3-C4 178°; C7-C8-C9-C10 81° | 1.2
- 3: H15-N1-C2-C3 -173°; N1-C2-C3-C4 147°; C7-C8-C9-C10 -155° | 2.5
- 4: H15-N1-C2-C3 -51°; N1-C2-C3-C4 178°; C7-C8-C9-C10 -100° | 3.2
- 5: H15-N1-C2-C3 -173°; N1-C2-C3-C4 65°; C7-C8-C9-C10 -97° | 4.5

NC[C@H]1C=CCC[C@@H]1c1ccccc1

- 1: H15-N1-C2-C3 180°; N1-C2-C3-C4 -64°; C7-C8-C9-C10 124° | 0.0
- 2: H15-N1-C2-C3 -173°; N1-C2-C3-C4 65°; C7-C8-C9-C10 117° | 2.6
- 3: H15-N1-C2-C3 -78°; N1-C2-C3-C4 -64°; C7-C8-C9-C10 -61° | 6.0
- 4: H15-N1-C2-C3 -68°; N1-C2-C3-C4 169°; C7-C8-C9-C10 86° | 6.6
- 5: H15-N1-C2-C3 56°; N1-C2-C3-C4 56°; C7-C8-C9-C10 -94° | 9.5

N[C@]12CCO[C@@]1(S(N)(=O)=O)O2

- 1: H12-N1-C2-C3 171°; O5-C6-S7-N8 75°; C6-S7-N8-H18 -69°; hydrogen bond N1-H···O10 2.20 Å | 0.0
- 2: H12-N1-C2-C3 -63°; O5-C6-S7-N8 -52°; C6-S7-N8-H18 64°; hydrogen bond N1-H···O9 2.18 Å | 4.9
- 3: H12-N1-C2-C3 -63°; O5-C6-S7-N8 73°; C6-S7-N8-H18 108°; hydrogen bond N1-H···O9 2.20 Å | 5.5
- 4: H12-N1-C2-C3 -63°; O5-C6-S7-N8 -57°; C6-S7-N8-H18 107°; hydrogen bond N1-H···O10 2.19 Å | 8.3

Nc1ccc(C[P@H][N+](=O)[O-])cc1

- 1: H13-N1-C2-C3 27°; C4-C5-C6-P7 -95°; C5-C6-P7-N8 59°; C6-P7-N8-O9 -136° | 0.0
- 2: H13-N1-C2-C3 156°; C4-C5-C6-P7 -100°; C5-C6-P7-N8 54°; C6-P7-N8-O9 50° | 0.0
- 3: H13-N1-C2-C3 -157°; C4-C5-C6-P7 87°; C5-C6-P7-N8 162°; C6-P7-N8-O9 -146° | 0.6
- 4: H13-N1-C2-C3 157°; C4-C5-C6-P7 -76°; C5-C6-P7-N8 -91°; C6-P7-N8-O9 -163° | 5.1
- 5: H13-N1-C2-C3 26°; C4-C5-C6-P7 91°; C5-C6-P7-N8 -96°; C6-P7-N8-O9 21° | 5.6